**Acidities, computed (gas phase, 298.15 K, from a machine-learned potential, ±3 kJ/mol)**

**COC(=O)C(OC1CCCC1(NN)C(=O)O)c1cnc(C)cn1**

| ion formed | atom | deprotonation enthalpy (kJ/mol) |
| --- | --- | --- |
| COC(=O)C(OC1CCCC1(NN)C(=O)[O-])c1cnc(C)cn1 | O | 1403.5 |
| COC(=O)[C-](OC1CCCC1(NN)C(=O)O)c1cnc(C)cn1 | C | 1409.2 |

**COC(=O)C(Oc1csc(NN)c1)C(F)(F)C(N)=O**

| ion formed | atom | deprotonation enthalpy (kJ/mol) |
| --- | --- | --- |
| COC(=O)[C-](Oc1csc(NN)c1)C(F)(F)C(N)=O | C | 1430.8 |
| COC(=O)C(Oc1csc(NN)c1)C(F)(F)C([NH-])=O | N | 1431.5 |
| COC(=O)C(Oc1csc([N-]N)c1)C(F)(F)C(N)=O | N | 1444.0 |
| COC(=O)C(Oc1csc(N[NH-])c1)C(F)(F)C(N)=O | N | 1542.6 |

**COC(=O)C(P(C)C)[Si](C)(CC#N)c1nc(O)nc(Cl)c1C**

| ion formed | atom | deprotonation enthalpy (kJ/mol) |
| --- | --- | --- |
| COC(=O)C(P(C)C)[Si](C)(CC#N)c1nc([O-])nc(Cl)c1C | O | 1355.8 |
| COC(=O)[C-](P(C)C)[Si](C)(CC#N)c1nc(O)nc(Cl)c1C | C | 1391.0 |
| COC(=O)C(P(C)C)[Si](C)([CH-]C#N)c1nc(O)nc(Cl)c1C | C | 1440.8 |